# Computed bond lengths and angles (gas phase, atoms numbered as in the SMILES, hydrogens last)

## CC(=O)[C@H]1C=CCOO1

bond: length (Å)
C1-C2: 1.499
C2=O3: 1.210
C2-C4: 1.533
C4-C5: 1.500
C5=C6: 1.329
C6-C7: 1.496
C7-O8: 1.418
O8-O9: 1.456
O9-C4: 1.416

angle: value (degrees)
C1-C2-O3: 123.6
C1-C2-C4: 117.6
O3-C2-C4: 118.7
C2-C4-C5: 112.3
C2-C4-O9: 113.5
C5-C4-O9: 111.5
C4-C5-C6: 119.7
C5-C6-C7: 119.9
C6-C7-O8: 110.6
C7-O8-O9: 105.7
O8-O9-C4: 106.4

## C#Cc1oc(C)c(NC(C)=O)c1B(O)O

bond: length (Å)
C1#C2: 1.209
C2-C3: 1.414
C3:O4: 1.355
O4:C5: 1.370
C5-C6: 1.480
C5:C7: 1.362
C7-N8: 1.401
N8-C9: 1.372
C9-C10: 1.509
C9=O11: 1.215
C7:C12: 1.437
C12-B13: 1.549
B13-O14: 1.370
B13-O15: 1.359
C12:C3: 1.369

angle: value (degrees)
C1-C2-C3: 176.7
C2-C3-O4: 118.2
C2-C3-C12: 130.4
O4-C3-C12: 111.5
C3-O4-C5: 107.4
O4-C5-C6: 116.3
O4-C5-C7: 108.8
C6-C5-C7: 134.9
C5-C7-N8: 128.4
C5-C7-C12: 108.0
N8-C7-C12: 123.5
C7-N8-C9: 123.6
N8-C9-C10: 114.6
N8-C9-O11: 123.1

## NS(=O)(=O)CCc1cccnc1

bond: length (Å)
N1-S2: 1.642
S2=O3: 1.430
S2=O4: 1.428
S2-C5: 1.777
C5-C6: 1.528
C6-C7: 1.503
C7:C8: 1.392
C8:C9: 1.386
C9:C10: 1.391
C10:N11: 1.334
N11:C12: 1.336
C12:C7: 1.394

angle: value (degrees)
N1-S2-O3: 109.3
N1-S2-O4: 106.2
N1-S2-C5: 104.0
O3-S2-O4: 121.6
O3-S2-C5: 107.2
O4-S2-C5: 107.2
S2-C5-C6: 114.1
C5-C6-C7: 113.8
C6-C7-C8: 121.7
C6-C7-C12: 120.8
C8-C7-C12: 117.4
C7-C8-C9: 119.2
C8-C9-C10: 118.6
C9-C10-N11: 123.4